**Bond dissociation enthalpies (computed, gas phase, 298.15 K, some bonds left out, ±0.5 kcal/mol)**

**O=C(O)CN1CC1O**

bond,radicals formed,bond dissociation enthalpy (kcal/mol)
C-N,[CH2]C(=O)O + OC1C[N]1,77.0
C-H,O=C(O)[CH]N1CC1O + [H] (hydrogen atom),83.4
C-C,O=[C]O + [CH2]N1CC1O,87.4
C-H,O=C(O)CN1C[C]1O + [H] (hydrogen atom),101.5
C-O,O=C(O)CN1[CH]C1 + [OH] (hydroxyl radical),104.5
C-H,O=C(O)CN1[CH]C1O + [H] (hydrogen atom),105.6
C-O,O=[C]CN1CC1O + [OH] (hydroxyl radical),109.9
O-H,[O]C(=O)CN1CC1O + [H] (hydrogen atom),110.9

**N#Cc1cccc(NC(=O)CN)c1**

bond,radicals formed,bond dissociation enthalpy (kcal/mol)
C-C,N#Cc1cccc(N[C]=O)c1 + [CH2]N,84.2
C-N,[CH2]C(=O)Nc1cccc(C#N)c1 + [NH2] (amino radical),85.0
C-N,N#Cc1cccc([NH])c1 + NC[C]=O,86.9
C-H,N#Cc1cccc(NC(=O)[CH]N)c1 + [H] (hydrogen atom),88.0
N-H,N#Cc1cccc(NC(=O)C[NH])c1 + [H] (hydrogen atom),100.2
N-H,N#Cc1cccc([N]C(=O)CN)c1 + [H] (hydrogen atom),100.9
C-H,N#Cc1c[c]cc(NC(=O)CN)c1 + [H] (hydrogen atom),113.2
C-N,N#Cc1c[c]ccc1 + [NH]C(=O)CN,113.3
C-H,N#Cc1cc[c]c(NC(=O)CN)c1 + [H] (hydrogen atom),113.9
C-H,N#Cc1[c]c(NC(=O)CN)ccc1 + [H] (hydrogen atom),115.0
C-H,N#Cc1[c]ccc(NC(=O)CN)c1 + [H] (hydrogen atom),115.2
C-C,[C]#N + NCC(=O)Nc1c[c]ccc1,133.8

**CC(C)CPF**

bond,radicals formed,bond dissociation enthalpy (kcal/mol)
C-P,[CH2]C(C)C + F[PH],72.5
P-H,CC(C)C[P]F + [H] (hydrogen atom),77.7
C-C,C[CH]C (isopropyl radical) + [CH2]PF,83.9
C-C,[CH3] (methyl radical) + C[CH]CPF,86.3
C-H,C[C](C)CPF + [H] (hydrogen atom),94.6
C-H,CC(C)[CH]PF + [H] (hydrogen atom),96.7
C-H,[CH2]C(C)CPF + [H] (hydrogen atom),101.9
F-P,CC(C)C[PH] + [F] (fluorine atom),116.3